Reaction enthalpies from bond strengths (computed, isolated molecules, 298.15 K, bond dissociation enthalpies in kJ/mol, ±2 kJ/mol):

CC(C)n1ccnn1 + CCl → C + CC(C)n1nncc1Cl: ΔH -5 kJ/mol
  broken: H-C in CC(C)n1ccnn1 504, C-Cl in CCl 350
  formed: H-C in C 438, C-Cl in CC(C)n1nncc1Cl 421

CC(C)n1cncc1NCc1ccc(N(N)B(O)O)cc1 + ClCl → CC(C)(Cl)n1cncc1NCc1ccc(N(N)B(O)O)cc1 + Cl: ΔH -120 kJ/mol
  broken: C-H in CC(C)n1cncc1NCc1ccc(N(N)B(O)O)cc1 395, Cl-Cl in ClCl 242
  formed: C-Cl in CC(C)(Cl)n1cncc1NCc1ccc(N(N)B(O)O)cc1 326, H-Cl in Cl 431

CC(C)n1nnc(Cl)n1 + F → CC(C)F + Clc1nn[nH]n1: ΔH 50 kJ/mol
  broken: C-N in CC(C)n1nnc(Cl)n1 416, F-H in F 570
  formed: C-F in CC(C)F 482, N-H in Clc1nn[nH]n1 454